Calculated geometry (gas phase, Å, at the energy minimum):

CC(C)/C=N/OC(=O)CS, C6H11NO2S:

21
C6H11NO2S
C -0.22 -0.40 1.55
O -0.50 1.14 -1.71
H 0.35 -1.21 -2.76
H -2.11 -0.02 2.54
O -0.45 1.66 -3.84
H 0.74 -0.48 -4.33
H 1.58 0.69 2.12
H 0.34 -1.26 1.18
S 2.47 -0.07 -2.78
C 0.74 -0.33 -3.26
H -2.13 -1.43 1.48
H -1.09 1.39 0.52
N -0.10 0.15 -0.78
C -0.52 0.48 0.38
C -0.11 0.89 -3.00
H 0.85 -0.27 3.42
C -1.53 -0.87 2.19
H 0.11 1.25 2.92
H 2.25 -0.15 -1.46
H -1.32 -1.52 3.04
C 0.63 0.37 2.56

Rotational constants (GHz): 1.851, 0.532, 0.455

O=S(=O)(OCS)c1ccccc1, C7H8O3S2:

20
C7H8O3S2
C 1.68 0.50 0.44
H -2.07 0.45 -0.13
S -3.46 1.45 -1.82
O 1.10 1.03 -2.47
H -2.28 2.20 0.07
O -0.84 -0.51 -2.30
C 0.14 -1.38 0.29
O -0.82 1.70 -1.23
H -3.15 0.30 -2.42
H 2.08 1.40 0.01
H 2.94 0.52 2.16
H 2.02 -1.57 3.10
H -0.63 -1.90 -0.26
C 0.67 -0.20 -0.22
C -2.10 1.41 -0.65
H 0.24 -2.79 1.89
C 2.16 -0.00 1.64
C 0.64 -1.87 1.49
C 1.64 -1.18 2.16
S 0.04 0.46 -1.73

Rotational constants (GHz): 1.398, 0.462, 0.416

C(#C[C@H]1CCC[C@H]2CCN[C@H]21)c1ncno1, C12H15N3O:

31
C12H15N3O
H -2.20 2.58 -1.67
O 4.76 1.26 0.45
H 6.64 -1.10 1.37
N 6.05 0.75 0.64
N 4.51 -0.78 1.27
C -2.63 -1.76 -0.02
N -0.34 -1.26 -0.51
C -0.82 -0.38 0.56
H -3.56 -1.89 -0.58
C 5.83 -0.44 1.12
C -1.40 -2.25 -0.80
H -1.11 -3.25 -0.50
C -1.96 1.96 -0.80
C 3.91 0.30 0.85
C 2.53 0.56 0.76
C -0.45 1.80 -0.69
H -2.34 2.49 0.08
H -3.71 0.70 -1.02
C -2.32 -0.30 0.28
H -0.06 1.29 -1.57
C -0.10 0.97 0.55
H -1.59 -2.27 -1.87
H -2.85 0.07 1.16
H -2.72 -2.32 0.92
H -2.27 0.11 -1.83
C 1.34 0.77 0.68
H -0.68 -0.83 1.56
H -0.43 1.52 1.44
C -2.62 0.60 -0.92
H 0.54 -1.70 -0.27
H 0.05 2.77 -0.62

Rotational constants (GHz): 1.308, 0.232, 0.207

C(#C[C@H]1CCC[C@H]2CCN[C@@H]21)c1ncno1, C12H15N3O:

31
C12H15N3O
H 2.61 0.53 0.48
H 3.90 -1.50 0.15
H -6.30 1.64 -2.94
H 0.19 -1.27 0.33
C -0.28 0.88 1.84
C 2.32 -1.49 -1.39
H -0.83 1.78 2.11
H 0.80 0.77 3.70
C 2.82 -1.56 0.07
C -0.03 0.85 0.32
C -1.28 0.89 -0.42
C -3.53 0.87 -1.78
C -2.32 0.88 -1.04
H 3.11 -1.16 -2.07
H -0.92 0.03 2.10
C 0.78 -0.39 -0.01
C -5.36 1.19 -2.68
H 1.99 -2.48 -1.73
H 1.36 -1.34 2.52
H 2.51 -2.50 0.54
N -4.50 1.74 -1.76
H 2.82 -0.41 2.78
H 1.61 1.70 2.46
H 0.47 -0.78 -2.00
O -3.73 -0.15 -2.63
C 1.87 -0.42 2.24
C 2.10 -0.40 0.74
H 0.56 1.72 0.03
N -4.97 0.08 -3.23
C 1.02 0.79 2.64
N 1.22 -0.51 -1.39

Rotational constants (GHz): 1.168, 0.233, 0.201

C[Si](C)(CF)NC(=O)CCn1cc(F)nn1, C8H14F2N4OSi:

30
C8H14F2N4OSi
H -2.20 0.36 1.37
N -0.07 -0.95 4.51
H 1.22 0.28 -4.04
H -2.86 -1.91 2.20
Si 0.71 1.19 -1.77
O -0.16 -1.33 -0.45
C -0.86 -0.38 -0.15
H 3.15 0.93 -1.71
C -2.06 -0.53 0.76
N -0.89 -1.60 2.64
C -1.94 -1.75 1.65
H -1.25 1.59 -0.35
F 2.15 -1.52 4.19
N -0.61 0.87 -0.64
C 0.91 -1.46 3.75
C 0.55 2.99 -2.18
H 1.35 3.30 -2.85
H -2.94 -0.63 0.13
N -1.18 -1.04 3.82
H 2.53 1.37 -0.12
H -0.40 3.19 -2.68
F -0.78 0.56 -3.93
C 0.42 0.15 -3.31
C 0.42 -1.88 2.54
H -1.71 -2.63 1.05
H 2.36 -0.29 -0.71
H 0.33 -0.91 -3.08
H 0.61 3.61 -1.28
C 2.34 0.75 -1.01
H 0.87 -2.31 1.66

Rotational constants (GHz): 0.868, 0.226, 0.203